## Conformers of Cc1cscc1[C@H](CN)Cc1c(NN)nnnc1N(C)C (calculated, isolated molecules, atoms numbered as in the SMILES, hydrogens last, ±0.1 kcal/mol)

| conformer | shape | ΔE (kcal/mol) |
| --- | --- | --- |
| 1 | C5-C6-C7-C8 35°; C6-C7-C8-N9 173°; C7-C8-N9-H30 -52°; C6-C7-C10-C11 62°; C7-C10-C11-C12 -86° | 0.00 |
| 2 | C5-C6-C7-C8 -131°; C6-C7-C8-N9 164°; C7-C8-N9-H30 161°; C6-C7-C10-C11 -84°; C7-C10-C11-C12 -76°; hydrogen bond N13-H···N9 2.19 Å | 0.19 |
| 3 | C5-C6-C7-C8 32°; C6-C7-C8-N9 64°; C7-C8-N9-H30 174°; C6-C7-C10-C11 -171°; C7-C10-C11-C12 71° | 2.36 |
| 4 | C5-C6-C7-C8 -142°; C6-C7-C8-N9 54°; C7-C8-N9-H30 -54°; C6-C7-C10-C11 58°; C7-C10-C11-C12 -85° | 2.83 |
| 5 | C5-C6-C7-C8 82°; C6-C7-C8-N9 176°; C7-C8-N9-H30 -68°; C6-C7-C10-C11 -146°; C7-C10-C11-C12 58° | 4.52 |